Calculated positions (Å), relaxed molecules. Atoms in the order of the SMILES, hydrogens last

## CC(=O)O[C@@H]1C[C@H]1/C=C/CC(=O)O

atom x y z
C1 -3.527 -3.097 1.265
C2 -2.328 -2.199 1.255
O3 -1.243 -2.466 1.699
O4 -2.619 -1.017 0.664
C5 -1.536 -0.116 0.594
C6 -1.626 0.905 -0.483
C7 -0.611 -0.210 -0.580
C8 0.836 0.017 -0.379
C9 1.437 1.207 -0.404
C10 2.897 1.390 -0.142
C11 3.567 2.245 -1.184
O12 3.014 2.981 -1.956
O13 4.911 2.118 -1.134
H14 -3.763 -3.390 0.243
H15 -3.313 -3.977 1.859
H16 -4.388 -2.566 1.664
H17 -1.114 0.144 1.553
H18 -2.480 0.842 -1.139
H19 -1.286 1.903 -0.258
H20 -0.868 -1.004 -1.270
H21 1.427 -0.871 -0.174
H22 0.872 2.103 -0.631
H23 3.417 0.436 -0.074
H24 3.062 1.900 0.812
H25 5.261 2.722 -1.801

## C=C/C(=C/c1ccco1)C1CC1

atom x y z
C1 1.191 3.297 0.430
C2 1.011 2.126 1.056
C3 0.507 0.899 0.441
C4 0.514 -0.225 1.194
C5 0.199 -1.573 0.795
C6 0.082 -2.252 -0.385
C7 -0.192 -3.612 -0.052
C8 -0.221 -3.668 1.304
O9 0.020 -2.447 1.838
C10 0.060 0.942 -0.978
C11 -1.280 0.385 -1.373
C12 -1.068 1.869 -1.360
H13 0.941 3.427 -0.613
H14 1.599 4.145 0.958
H15 1.283 2.046 2.103
H16 0.817 -0.136 2.231
H17 0.199 -1.832 -1.367
H18 -0.344 -4.435 -0.727
H19 -0.390 -4.464 2.004
H20 0.851 0.846 -1.713
H21 -1.361 -0.109 -2.331
H22 -1.885 -0.044 -0.589
H23 -1.527 2.429 -0.559
H24 -1.001 2.387 -2.304

## Oc1cccs1

atom x y z
O1 1.620 -1.363 1.081
C2 0.633 -0.584 0.573
C3 0.486 -0.056 -0.675
C4 -0.713 0.713 -0.780
C5 -1.429 0.741 0.377
S6 -0.664 -0.166 1.625
H7 2.252 -1.545 0.380
H8 1.195 -0.203 -1.475
H9 -1.021 1.219 -1.680
H10 -2.360 1.243 0.575

## C[Si](C)(C)C[C@@H](CC=O)c1ccco1

atom x y z
C1 -1.343 3.181 -0.172
Si2 -0.202 1.732 0.133
C3 0.331 1.714 1.924
C4 1.293 1.886 -0.979
C5 -1.171 0.160 -0.242
C6 -0.579 -1.150 0.304
C7 -1.484 -2.342 -0.008
C8 -2.762 -2.362 0.784
O9 -3.018 -1.609 1.693
C10 0.795 -1.392 -0.212
C11 1.995 -1.600 0.388
C12 2.956 -1.759 -0.664
C13 2.264 -1.638 -1.821
O14 0.945 -1.417 -1.570
H15 -2.209 3.146 0.491
H16 -0.829 4.128 0.000
H17 -1.710 3.184 -1.199
H18 -0.523 1.571 2.587
H19 1.045 0.911 2.116
H20 0.812 2.655 2.196
H21 1.808 2.831 -0.797
H22 2.006 1.078 -0.815
H23 1.000 1.864 -2.030
H24 -1.289 0.072 -1.327
H25 -2.174 0.285 0.175
H26 -0.496 -1.072 1.390
H27 -0.977 -3.290 0.206
H28 -1.736 -2.375 -1.071
H29 -3.482 -3.149 0.497
H30 2.172 -1.628 1.449
H31 4.013 -1.935 -0.570
H32 2.545 -1.680 -2.857